Vibrations (computed, gas phase, harmonic)

**C[Si](C)(C)C(=O)CC(=O)F, C6H11FO2Si**

Frequencies (harmonic, cm-1): 33, 48, 67, 115, 130, 144, 146, 164, 167, 196, 202, 213, 286, 377, 402, 514, 538, 616, 660, 672, 687, 706, 716, 771, 776, 869, 872, 877, 905, 926, 1112, 1130, 1214, 1288, 1290, 1296, 1339, 1437, 1456, 1462, 1463, 1468, 1473, 1481, 1699, 1882, 3029, 3032, 3034, 3047, 3104, 3110, 3114, 3116, 3125, 3126, 3133
Zero-point energy: 420.2 kJ/mol
Entropy at 298.15 K (vibrations below 60 cm^-1 counted as 60): 484.8 J/(mol K)
Rotational constants (GHz): 1.710, 0.728, 0.651

**C=CCNCCc1ccccc1, C11H15N**

Frequencies (harmonic, cm-1): 30, 40, 58, 117, 134, 177, 193, 261, 313, 359, 412, 437, 504, 566, 579, 592, 629, 713, 765, 782, 819, 861, 878, 932, 932, 939, 978, 989, 1005, 1011, 1019, 1022, 1042, 1050, 1074, 1109, 1152, 1172, 1184, 1198, 1209, 1232, 1238, 1311, 1325, 1332, 1356, 1369, 1372, 1420, 1452, 1484, 1490, 1498, 1504, 1518, 1533, 1631, 1654, 1694, 2932, 2937, 3027, 3045, 3060, 3100, 3150, 3162, 3167, 3174, 3186, 3196, 3208, 3248, 3492
Zero-point energy: 620.4 kJ/mol
Entropy at 298.15 K (vibrations below 60 cm^-1 counted as 60): 450.9 J/(mol K)
Rotational constants (GHz): 1.514, 0.510, 0.441

**C[Si](C)(CC(F)(F)F)c1cnon1, C6H9F3N2OSi**

Frequencies (harmonic, cm-1): 23, 32, 60, 102, 104, 125, 150, 176, 184, 194, 202, 272, 303, 357, 362, 428, 531, 540, 642, 644, 668, 682, 708, 724, 758, 780, 825, 850, 856, 869, 876, 892, 912, 1006, 1032, 1062, 1145, 1166, 1253, 1284, 1300, 1305, 1324, 1346, 1419, 1455, 1457, 1460, 1466, 1471, 1556, 3036, 3036, 3061, 3117, 3120, 3122, 3126, 3128, 3274
Zero-point energy: 402.9 kJ/mol
Entropy at 298.15 K (vibrations below 60 cm^-1 counted as 60): 502.0 J/(mol K)
Rotational constants (GHz): 1.017, 0.483, 0.400

**C#C[C@H]1CO[C@H](OS(=O)(=O)O)C1, C6H8O5S**

Frequencies (harmonic, cm-1): 55, 63, 74, 139, 155, 190, 222, 320, 333, 392, 451, 493, 505, 521, 539, 554, 584, 640, 661, 665, 758, 833, 869, 896, 906, 943, 956, 1005, 1065, 1099, 1111, 1127, 1199, 1239, 1257, 1274, 1306, 1328, 1350, 1381, 1391, 1415, 1483, 1488, 1532, 2181, 3073, 3077, 3087, 3137, 3151, 3163, 3461, 3627
Zero-point energy: 387.1 kJ/mol
Entropy at 298.15 K (vibrations below 60 cm^-1 counted as 60): 442.6 J/(mol K)
Rotational constants (GHz): 2.390, 0.441, 0.432